Calculated enthalpies of isomers of C6H10FO2P (gas phase, 298.15 K, machine-learned potential, ±0.8 kJ/mol)

isomer: ΔH relative to the lowest isomer listed (kJ/mol)
- CP(C)/C=C\C(=O)OCF: 5
- CP(C)/C=C/C(=O)OCF: 0